Tautomeric equilibria, computed (gas phase, 298.15 K, machine-learned potential, ±0.6 kcal/mol):

tautomer A: tautomer B, ΔH (A to B) (kcal/mol), ΔG (A to B) (kcal/mol), B at equilibrium (%)
CC(=O)NCN(C)C(O)=CC(C)C: CC(=O)NCN(C)C(=O)CC(C)C, -22.7, -23.7, >99
CC(O)=NCN(C)C(=O)CC(C)C: CC(=O)NCN(C)C(=O)CC(C)C, -14.6, -15.4, >99
CC(O)=NCN(C)C(O)=CC(C)C: CC(=O)NCN(C)C(=O)CC(C)C, -38.7, -39.8, >99
C=C(O)NCN(C)C(=O)CC(C)C: CC(=O)NCN(C)C(=O)CC(C)C, -26.5, -27.5, >99
C=C(O)NCN(C)C(=O)CC(N)=O: CC(=O)NCN(C)C(=O)CC(N)=O, -25.7, -26.9, >99
CC(O)=NCN(C)C(=O)CC(=N)O: CC(=O)NCN(C)C(=O)CC(N)=O, -24.9, -26.4, >99
CC(=O)NCN(C)C(O)=CC(N)=O: CC(=O)NCN(C)C(=O)CC(N)=O, -6.5, -7.2, >99
C=C(O)NCN(C)C(=O)C=C(N)O: CC(=O)NCN(C)C(=O)CC(N)=O, -36.8, -38.5, >99
C=C(O)NCN(C)C(O)=CCO: CC(=O)NCN(C)C(=O)CCO, -50.6, -51.6, >99
C=C(O)NCN(C)C(=O)CCO: CC(=O)NCN(C)C(=O)CCO, -25.9, -27.4, >99
CC(O)=NCN(C)C(O)=CCO: CC(=O)NCN(C)C(=O)CCO, -40.2, -41.1, >99
CC(=O)NCN(C)C(O)=CCO: CC(=O)NCN(C)C(=O)CCO, -23.1, -23.5, >99